Deprotonation enthalpies of NCCC(=O)CF (computed, isolated molecules, 298.15 K, ±0.4 kcal/mol)

ion formed: atom, deprotonation enthalpy (kcal/mol)
- NC[CH-]C(=O)CF: C, 355.1
- NCCC(=O)[CH-]F: C, 360.8
- [NH-]CCC(=O)CF: N, 381.9